A distorted molecule: calculated forces (hartree/bohr, ±0.00018) and positions (bohr); atoms in the order of the SMILES, hydrogens last

**COCc1cccnc1F**

Energy above the relaxed shape: 0.0356 hartree

atom	Fx (hartree/bohr)	Fy (hartree/bohr)	Fz (hartree/bohr)	x (bohr)	y (bohr)	z (bohr)
C1	-0.0379	0.1000	-0.0292	-4.338	-3.495	-2.321
O2	-0.0307	-0.0364	-0.0811	-2.311	-1.654	-1.959
C3	0.0112	0.0206	0.1062	-1.671	-1.425	0.407
C4	-0.0219	-0.0128	0.0394	0.573	0.369	0.721
C5	-0.0134	0.0113	-0.0678	1.738	1.491	-1.262
C6	0.0030	-0.0082	0.0476	3.671	3.237	-0.966
C7	0.0235	0.0278	-0.0627	4.446	3.613	1.630
N8	-0.0257	-0.0160	0.0124	3.411	2.532	3.594
C9	0.0236	0.0055	-0.0103	1.442	1.019	3.141
F10	-0.0031	-0.0003	-0.0038	0.398	-0.012	5.190
H11	0.0162	-0.0114	-0.0157	-6.022	-2.718	-1.231
H12	0.0268	-0.0743	0.0330	-3.932	-5.194	-1.648
H13	0.0104	0.0100	0.0228	-4.845	-3.688	-4.380
H14	0.0192	-0.0084	-0.0161	-3.302	-0.639	1.646
H15	-0.0055	0.0030	-0.0140	-1.110	-3.180	1.459
H16	0.0218	0.0073	0.0293	0.822	1.065	-3.183
H17	-0.0008	-0.0016	0.0006	4.578	4.236	-2.494
H18	-0.0167	-0.0160	0.0094	6.055	4.973	1.845

Bond to hydrogen, length, relaxed length, force on H away from its neighbour:
C1–H11 2.151 2.067 -0.0248
C1–H12 1.872 2.067 0.0851
C1–H13 2.129 2.050 -0.0254
C3–H14 2.194 2.073 -0.0264
C3–H15 2.122 2.073 -0.0109
C5–H16 2.170 2.040 -0.0366
C6–H17 2.038 2.040 -0.0016
C7–H18 2.118 2.044 -0.0220